Calculated geometry (isolated molecules, Å, at the energy minimum)

**CC(C)[C@](Br)(CO)n1nnnc1/C=N/[C@H]1CC[C@@H]2CCC[C@H]2C1, C16H26BrN5O**

Rotational constants (GHz): 0.432, 0.117, 0.104

49
C16H26BrN5O
H 1.5702 -2.1777 -3.3498
C 1.1158 -0.1280 -1.5827
H 1.7936 1.7695 -0.8324
C 3.4909 -0.9298 -1.7749
C 2.1202 -1.2962 -3.6867
H 3.6541 -2.7567 -4.2321
H 4.9797 -0.2812 -3.1767
H -4.7440 1.9942 1.3820
N -1.2270 3.5042 2.1866
C -4.1671 0.0799 2.2606
H 3.1662 -1.8885 -1.3479
N 0.4440 0.8897 0.5180
N -2.2056 1.5695 2.0995
H -5.7046 -1.3873 2.4943
H -4.5620 -1.7812 1.2130
C -0.0826 2.0302 0.6851
H 1.5612 -0.8599 -4.5132
C -1.1717 2.3093 1.6295
C -1.8119 -0.7892 2.6738
C 3.9366 -0.0265 -0.6412
C 4.4682 -1.2094 -2.9111
H -4.1167 -2.0125 2.9091
H -2.1781 -0.7595 3.7031
H -4.2047 0.4231 3.2954
C 3.5686 -1.6821 -4.0804
H 3.0454 0.9079 1.1066
C -4.6521 -1.3668 2.2166
H 3.8634 -1.2066 -5.0143
H -1.9906 -1.7883 2.2715
H 0.7843 -1.0880 -1.1754
H 5.2331 -1.9384 -2.6473
C 2.7633 0.2205 0.3079
H 0.2789 2.9283 0.1816
O -0.4566 -0.4716 2.7204
N -2.8690 2.3405 2.9926
H 4.2873 0.9240 -1.0564
C -5.0903 0.9647 1.4307
C 2.2943 -0.3387 -2.5128
C -2.6804 0.1974 1.8745
H 4.7716 -0.4610 -0.0894
H -6.0792 0.9676 1.8870
Br -2.4994 -0.2074 -0.0449
N -2.2746 3.4802 3.0341
H 2.6091 0.6382 -2.9054
H -5.1867 0.5788 0.4174
H 2.4710 -0.7196 0.7837
H -0.1232 -0.2624 1.8270
H 0.2635 0.3174 -2.1007
C 1.5436 0.7791 -0.4261

**O=C(/C=C\c1ccco1)Cc1ccncc1, C13H11NO2**

Rotational constants (GHz): 0.860, 0.420, 0.305

27
C13H11NO2
O 0.2632 -1.4619 0.0638
H 0.5866 0.7070 -1.3151
H 1.3809 -3.7212 -2.0151
H -1.6857 -1.9910 0.4915
C -1.7470 1.0533 -0.2538
H 3.3419 -1.9079 -1.1436
C 1.2551 -1.9785 -0.7178
C 2.5373 -1.3202 -0.7211
H -1.7293 0.4179 -1.1295
H 3.8570 0.2034 -0.1613
C -2.9486 1.3077 0.3946
H -2.0252 3.2445 2.8176
N -3.0578 2.0760 1.4807
H 0.1950 2.8993 1.7877
C -0.5441 -3.2919 -0.9271
C 0.7331 1.3692 -0.4648
C 2.8238 -0.1161 -0.2006
C -1.9275 2.6210 1.9383
H -1.2166 -4.0815 -1.2097
H -3.8694 0.8745 0.0238
C -0.6785 2.4337 1.3588
O 2.0560 1.2676 1.5335
C 1.8573 0.8391 0.4184
C 0.8088 -3.1070 -1.3422
H 1.1245 2.3119 -0.8624
C -0.8179 -2.2707 -0.0767
C -0.5729 1.6217 0.2321

**NN[C@]12[C@@H](Cl)[C@H](N)[C@H]1N(CCC(N)=O)C[C@H]2F, C9H17ClFN5O**

Rotational constants (GHz): 0.664, 0.279, 0.260

34
C9H17ClFN5O
H -0.2972 -2.5233 -0.6124
H -2.2706 -0.5920 -1.9194
H 0.4138 -2.0911 2.0267
N 1.1555 -1.4007 2.0062
N -2.5130 -1.7297 0.9630
H 2.6305 0.5697 1.2480
C 0.6312 -0.1407 1.5240
C -2.3379 -2.6423 -0.0310
H 1.4702 -1.2963 2.9638
H 3.8248 1.2910 -0.6787
H -0.2760 0.2084 2.0217
N 1.9046 1.8503 -1.0114
C -1.2740 -0.8484 -1.5540
H -0.5842 -0.7691 -2.4069
O -2.9456 -3.6955 -0.0796
C 0.4447 -0.0051 -0.0133
C 1.6470 1.0005 1.4263
H -2.1393 1.8174 -0.8534
C 1.0506 1.4088 0.0687
H 2.2098 2.8000 -0.8248
H -3.2869 -1.8832 1.5852
H -1.4113 -2.9680 -1.8904
H 1.0689 -0.7097 -0.5623
H -2.1415 -0.7981 0.8216
C -1.0986 1.5066 -0.9361
H 3.2549 1.0051 -2.1857
C -1.2700 -2.2892 -1.0527
N 3.0164 0.9809 -1.2051
C -0.2056 2.2904 0.0050
H -0.7527 1.6680 -1.9644
N -0.9238 0.1124 -0.5150
Cl 1.8227 2.1761 2.7422
H 0.0115 3.2999 -0.3423
F -0.8287 2.3970 1.2365

**NN[C@]12[C@@H]([C@H](N)[C@H]1Cl)N(CCC(N)=O)C[C@H]2F, C9H17ClFN5O**

Rotational constants (GHz): 0.617, 0.299, 0.271

34
C9H17ClFN5O
C 0.7862 -0.9310 1.0842
C -0.4026 0.7991 1.6276
F 1.8803 -2.9642 0.2901
H -1.3257 -1.0043 1.0694
N 1.8859 -0.1928 0.4711
C -2.1342 1.0420 -1.5317
C -1.1656 1.8098 -2.4111
H 1.8843 -0.3604 -0.5296
C -0.5342 -0.3828 0.6143
C -0.0851 -2.0619 -0.8035
H -2.5636 -1.0093 -1.0105
N -0.4471 2.7704 -1.7789
C -1.7651 -0.4305 -1.5021
H 0.2775 3.2086 -2.3203
H -1.6650 -0.7897 -2.5262
H 0.0976 -2.9981 1.2003
H 0.2538 2.6942 1.9182
H -3.1251 1.1534 -1.9704
H -1.3336 1.0251 2.1425
H 3.7891 0.1566 0.9044
N 3.1181 -0.5744 1.0900
H 0.5645 -2.2867 -1.6481
H 1.4224 0.2014 2.9013
H 1.1307 1.8208 0.8340
Cl -0.3517 -1.1602 3.6345
H -0.3378 2.7190 -0.7735
O -1.0815 1.5816 -3.6048
N 0.1923 2.0295 1.1575
N -0.4972 -0.6233 -0.8156
H -0.9692 -2.7045 -0.8664
H -2.1611 1.4522 -0.5215
C 0.6657 -2.3420 0.5443
C 0.5342 -0.2042 2.4301
H 3.4627 -1.4434 0.7001

**NN[C@@]12[C@@H](Cl)[C@H](N)[C@H]1N(CCC(N)=O)C[C@H]2F, C9H17ClFN5O**

Rotational constants (GHz): 0.673, 0.246, 0.197

34
C9H17ClFN5O
H 0.0556 2.3124 -2.1912
H 2.3456 -1.5238 -0.7570
H 0.8784 -2.4215 1.0219
H 3.5022 -2.3182 3.7614
N -0.7578 1.0376 2.3510
H 1.7653 0.7225 -2.0578
C 0.7887 0.2271 -2.0702
C 2.7586 -1.9782 1.8964
H 1.8912 -1.6810 3.7475
H -1.3877 2.7304 0.1962
N 0.5488 -0.4659 -0.7687
H 0.7723 -0.4802 -2.8978
H 0.4667 1.4544 0.0527
C 1.7870 -0.8488 -0.1116
C -1.2627 0.9554 -1.0966
H 0.9089 -0.8757 1.8599
N -2.1084 -0.1924 -1.3615
H -0.2592 1.9185 2.3407
H -1.5376 -0.9679 -1.6758
C -1.8783 1.7661 0.0756
H 2.4243 0.0337 0.0641
N 2.6840 -2.0397 3.2521
O 3.7642 -2.2887 1.2864
N -3.1372 0.1522 -2.2896
C -0.1939 0.5730 -0.0876
F -0.8997 1.1672 -3.5168
Cl -3.6130 2.0361 0.2187
C -0.3402 1.2997 -2.2582
H -2.8502 -0.0341 -3.2412
C -1.2335 0.6970 1.0369
H -1.5308 1.1370 2.9955
C 1.4867 -1.5338 1.2077
H -3.9467 -0.4065 -2.0647
H -1.8916 -0.1642 1.0816

**OCCC[P@H][SiH3], C3H11OPSi**

Rotational constants (GHz): 2.781, 1.695, 1.198

17
C3H11OPSi
H 0.3713 0.8047 2.7393
P 0.6639 1.0002 1.3696
H 0.8268 0.4703 -1.4029
H 0.2407 -1.7054 -1.8251
H -0.9736 2.0433 -0.9487
C -0.2058 0.1854 -1.6326
H 2.7471 -1.0254 2.1871
H -1.3487 -0.3672 0.8971
Si 1.6425 -1.0123 1.2044
H -2.1866 0.7765 -1.1071
H -1.7207 1.3127 1.2720
H -0.3835 0.3938 -2.6903
H 0.7247 -2.1329 1.4903
C -1.1669 0.9823 -0.7780
O -0.4130 -1.1929 -1.3473
C -1.0498 0.6623 0.7102
H 2.2317 -1.1952 -0.1380